**Calculated electron affinities of radicals (isolated molecules, 298.15 K, from a machine-learned potential, ±2 kJ/mol)**

| radical | anion | electron affinity (kJ/mol) |
| --- | --- | --- |
| COC(=O)[C]1CCCC(C(=O)OC)C1 | COC(=O)[C-]1CCCC(C(=O)OC)C1 | 158.8 |
| COC(=O)C([NH])C(=O)OCO | COC(=O)C([NH-])C(=O)OCO | 169.3 |
| COC(=O)[C](N)C(=O)OCO | COC(=O)[C-](N)C(=O)OCO | 184.3 |
| O=C(O)[CH]Oc1cccc(Cl)c1 | O=C(O)[CH-]Oc1cccc(Cl)c1 | 198.0 |
| Cc1ccc(C(C)C[O])cc1 | Cc1ccc(C(C)C[O-])cc1 | 200.4 |
| CS(=O)(=O)[CH]Oc1cccc(F)c1 | CS(=O)(=O)[CH-]Oc1cccc(F)c1 | 226.3 |
| [CH2]S(=O)(=O)COc1cccc(F)c1 | [CH2-]S(=O)(=O)COc1cccc(F)c1 | 256.6 |
| [N-]=[N+]=CC(=O)[CH]C(=O)O | [N-]=[N+]=CC(=O)[CH-]C(=O)O | 317.4 |
| [N-]=[N+]=CC(=O)CC([O])=O | [N-]=[N+]=CC(=O)CC(=O)[O-] | 387.1 |
| [O]C(=O)COc1cccc(Cl)c1 | O=C([O-])COc1cccc(Cl)c1 | 387.9 |